# Conformers, computed (isolated molecules, atoms numbered as in the SMILES, hydrogens last, machine-learned potential, ±0.4 kJ/mol)

## CS[C@@H](O)CC(=O)CCO

| conformer | shape | ΔE (kJ/mol) |
| --- | --- | --- |
| 1 | C1-S2-C3-O4 -59°; S2-C3-O4-H15 -53°; S2-C3-C5-C6 64°; C3-C5-C6-O7 62°; C5-C6-C8-C9 177°; hydrogen bond O10-H···O7 2.17 Å | 0.00 |
| 2 | C1-S2-C3-O4 63°; S2-C3-O4-H15 55°; S2-C3-C5-C6 -175°; C3-C5-C6-O7 135°; C5-C6-C8-C9 -174°; hydrogen bond O10-H···O7 2.20 Å | 0.61 |
| 3 | C1-S2-C3-O4 63°; S2-C3-O4-H15 55°; S2-C3-C5-C6 61°; C3-C5-C6-O7 -135°; C5-C6-C8-C9 175°; hydrogen bond O10-H···O7 2.19 Å | 3.20 |
| 4 | C1-S2-C3-O4 57°; S2-C3-O4-H15 76°; S2-C3-C5-C6 -67°; C3-C5-C6-O7 -37°; C5-C6-C8-C9 56°; hydrogen bond O4-H···O7 1.93 Å | 4.96 |
| 5 | C1-S2-C3-O4 58°; S2-C3-O4-H15 76°; S2-C3-C5-C6 -67°; C3-C5-C6-O7 -38°; C5-C6-C8-C9 -83°; hydrogen bond O4-H···O7 1.94 Å | 6.76 |

## C=C[C@@H](CCl)O/C=C/[Si](C)(C)C

| conformer | shape | ΔE (kJ/mol) |
| --- | --- | --- |
| 1 | C1-C2-C3-C4 -110°; C2-C3-C4-Cl5 -169°; C2-C3-O6-C7 83°; C3-O6-C7-C8 -8°; C7-C8-Si9-C10 -120° | 0.00 |
| 2 | C1-C2-C3-C4 -115°; C2-C3-C4-Cl5 -65°; C2-C3-O6-C7 84°; C3-O6-C7-C8 -8°; C7-C8-Si9-C10 -120° | 0.32 |
| 3 | C1-C2-C3-C4 105°; C2-C3-C4-Cl5 -174°; C2-C3-O6-C7 79°; C3-O6-C7-C8 -2°; C7-C8-Si9-C10 -1° | 1.10 |
| 4 | C1-C2-C3-C4 -123°; C2-C3-C4-Cl5 -72°; C2-C3-O6-C7 157°; C3-O6-C7-C8 1°; C7-C8-Si9-C10 179° | 5.82 |